**Computed conformers (gas phase, atoms numbered as in the SMILES, hydrogens last, ±0.1 kcal/mol)**

c1ccc2c(c1)CCN[C@@H](SCC1CCC1)C2

conformer,shape,ΔE (kcal/mol)
1,N9-C10-S11-C12 63°; C10-S11-C12-C13 98°; S11-C12-C13-C14 65°,0.00
2,N9-C10-S11-C12 -139°; C10-S11-C12-C13 -65°; S11-C12-C13-C14 -169°,0.34
3,N9-C10-S11-C12 -159°; C10-S11-C12-C13 81°; S11-C12-C13-C14 177°,0.78
4,N9-C10-S11-C12 -84°; C10-S11-C12-C13 -77°; S11-C12-C13-C14 -170°,1.23
5,N9-C10-S11-C12 -162°; C10-S11-C12-C13 -136°; S11-C12-C13-C14 -49°,1.91

O=[N+]([O-])CSCF

conformer,shape,ΔE (kcal/mol)
1,O1-N2-C4-S5 101°; N2-C4-S5-C6 80°; C4-S5-C6-F7 69°,0.00
2,O1-N2-C4-S5 -108°; N2-C4-S5-C6 72°; C4-S5-C6-F7 -80°,2.01

C#Cc1c(CNc2cnno2)cncc1C(=O)C(N)=O

conformer,shape,ΔE (kcal/mol)
1,C3-C4-C5-N6 -68°; C4-C5-N6-C7 -66°; C5-N6-C7-C8 158°; C14-C15-C16-O17 -145°; C15-C16-C18-N19 -170°,0.00
2,C3-C4-C5-N6 -70°; C4-C5-N6-C7 -67°; C5-N6-C7-C8 158°; C14-C15-C16-O17 146°; C15-C16-C18-N19 170°,0.08
3,C3-C4-C5-N6 69°; C4-C5-N6-C7 67°; C5-N6-C7-C8 -156°; C14-C15-C16-O17 -43°; C15-C16-C18-N19 166°,0.16
4,C3-C4-C5-N6 67°; C4-C5-N6-C7 71°; C5-N6-C7-C8 19°; C14-C15-C16-O17 -145°; C15-C16-C18-N19 -171°,0.28
5,C3-C4-C5-N6 -144°; C4-C5-N6-C7 75°; C5-N6-C7-C8 -16°; C14-C15-C16-O17 47°; C15-C16-C18-N19 -167°,1.43

O=C(O)[C@@H]1N[C@H]1[SiH3]

conformer,shape,ΔE (kcal/mol)
1,O1-C2-O3-H8 1°; O1-C2-C4-N5 20°,0.00
2,O1-C2-O3-H8 174°; O1-C2-C4-N5 -176°; hydrogen bond O3-H···N5 1.98 Å,1.57
3,O1-C2-O3-H8 -1°; O1-C2-C4-N5 -155°,1.65
4,O1-C2-O3-H8 0°; O1-C2-C4-N5 43°,3.18
5,O1-C2-O3-H8 1°; O1-C2-C4-N5 -146°,3.21

N#CCCC(=O)/N=C/C(N)=O

conformer,shape,ΔE (kcal/mol)
1,C2-C3-C4-C5 -180°; C3-C4-C5-O6 -3°; C4-C5-N7-C8 -130°; N7-C8-C9-N10 1°; C8-C9-N10-H17 179°,0.00
2,C2-C3-C4-C5 70°; C3-C4-C5-O6 15°; C4-C5-N7-C8 129°; N7-C8-C9-N10 1°; C8-C9-N10-H17 -177°,0.47
3,C2-C3-C4-C5 -57°; C3-C4-C5-O6 145°; C4-C5-N7-C8 126°; N7-C8-C9-N10 3°; C8-C9-N10-H17 -174°,1.43

N#CCCC(=O)/N=C\C(N)=O

conformer,shape,ΔE (kcal/mol)
1,C2-C3-C4-C5 65°; C3-C4-C5-O6 14°; C4-C5-N7-C8 98°; N7-C8-C9-N10 34°; C8-C9-N10-H17 7°; hydrogen bond N10-H···O6 2.20 Å,0.00
2,C2-C3-C4-C5 180°; C3-C4-C5-O6 0°; C4-C5-N7-C8 105°; N7-C8-C9-N10 30°; C8-C9-N10-H17 14°; hydrogen bond N10-H···O6 2.13 Å,1.09
3,C2-C3-C4-C5 -65°; C3-C4-C5-O6 110°; C4-C5-N7-C8 104°; N7-C8-C9-N10 51°; C8-C9-N10-H17 -9°; hydrogen bond N10-H···O6 2.19 Å,1.99
4,C2-C3-C4-C5 66°; C3-C4-C5-O6 28°; C4-C5-N7-C8 126°; N7-C8-C9-N10 -43°; C8-C9-N10-H17 10°,2.49
5,C2-C3-C4-C5 73°; C3-C4-C5-O6 9°; C4-C5-N7-C8 100°; N7-C8-C9-N10 167°; C8-C9-N10-H17 -9°,2.57